Computed enthalpies of isomers (isolated molecules, 298.15 K):

C10H10N2 (±0.5 kcal/mol):

isomer: relative enthalpy (kcal/mol)
C1=CN(c2ccccc2)C=CN1: 49.0
Nc1ccc2cccc(N)c2c1: 4.4
Cc1ccc2ccc(N)nc2c1: 0.0

C8H17NSi (±0.5 kcal/mol):

CN(C)CC#C[Si](C)(C)C: 10.5
C[Si](C)(C)C1=C[C@@H](CN)C1: 4.0
C=CCC/N=C/[Si](C)(C)C: 0.0

C7H8BrNS (±0.5 kcal/mol):

C=C[C@@H](Br)S/C=C/CC#N: 37.3
C=C[C@@H](CC#N)S/C=C\Br: 37.0
C/N=C(\CBr)c1cccs1: 16.4
BrCSCc1ccncc1: 5.1
S[C@@H](Br)Cc1ccncc1: 4.5
SCNc1cccc(Br)c1: 3.8
SC[C@@H](Br)c1ccncc1: 2.6
Sc1cccc(NCBr)c1: 0.0

C9H15N (±0.2 kcal/mol):

C#C[C@@H]1CCC[C@@H](CN)C1: 0.2
C#C[C@@H]1CCC[C@H](CN)C1: 0.0

C10H8ClF3 (±0.2 kcal/mol):

FC(F)(F)c1ccc([C@@H]2C[C@@H]2Cl)cc1: 0.5
FC(F)(F)c1ccc([C@@H]2C[C@H]2Cl)cc1: 0.0

C11H16O3 (±0.6 kcal/mol):

C=C[C@@H](OC(=O)C[C@@H]1CO1)C1CCC1: 62.0
C=CO[C@@H](/C=C/C(=O)OC)C1CCC1: 54.7
COCC[C@@H](CO)Oc1ccccc1: 30.2
CC(=O)C[C@@H]1CC[C@@H](CC(C)=O)C1=O: 0.0

C10H17NO5S (±0.3 kcal/mol):

CC(=O)N[C@@H]1CC[C@@H](C(=O)O)[C@@H](S(C)(=O)=O)C1: 3.3
CC(=O)N[C@@H]1CC[C@H](C(=O)O)[C@@H](S(C)(=O)=O)C1: 2.1
CC(=O)N[C@@H]1CC[C@H](C(=O)O)[C@H](S(C)(=O)=O)C1: 1.8
CC(=O)N[C@@H]1CC[C@@H](C(=O)O)[C@H](S(C)(=O)=O)C1: 0.0

C7H10O4 (±0.2 kcal/mol):

CC(=O)O[C@@H]1C[C@@H](C=O)CO1: 0.4
CC(=O)O[C@@H]1C[C@H](C=O)CO1: 0.0